## Reaction energies, computed (isolated molecules, 298.15 K, ±0.04 eV)

reaction: type | reaction enthalpy (eV) | Gibbs energy of reaction (eV)
- O=C(O)c1cc2ccc(S)cc2o1 + methane, C = Cc1cc2ccc(S)cc2o1 + formic acid, O=CO: exchange of groups with methane | 0.205 | 0.096
- O=C(O)c1cc2ccc([N+](=O)[O-])cc2o1 + methane, C = Cc1cc2ccc([N+](=O)[O-])cc2o1 + formic acid, O=CO: exchange of groups with methane | 0.125 | 0.031
- O=C(O)c1ccc2cc(Br)oc2c1 + chlorine, ClCl = O=C(O)c1ccc2c(Cl)c(Br)oc2c1 + hydrogen chloride, Cl: chlorination of the aromatic ring | -1.115 | -1.097
- O=C(O)c1ccc2cc(C(F)(F)F)oc2c1 + methane, C = Cc1cc2ccc(C(=O)O)cc2o1 + fluoroform, FC(F)F: exchange of groups with methane | -0.074 | -0.157
- O=C(O)c1ccc2cc(CO)oc2c1 = OCc1cc2ccccc2o1 + carbon dioxide, O=C=O: loss of carbon dioxide | -0.159 | -0.624
- O=C(O)c1ccc2cc(O)oc2c1 = Oc1cc2ccccc2o1 + carbon dioxide, O=C=O: loss of carbon dioxide | -0.131 | -0.597
- O=C(O)c1ccc2cc(S)oc2c1 + methylamine, CN = CNC(=O)c1ccc2cc(S)oc2c1 + water, O: condensation of the acid with methylamine | -0.232 | -0.205
- O=C(O)c1ccc2cc([N+](=O)[O-])oc2c1 + methanol, CO = COC(=O)c1ccc2cc([N+](=O)[O-])oc2c1 + water, O: esterification with methanol | -0.226 | -0.173
- O=Cc1cc2ccc(C3CC3)cc2o1 + chlorine, ClCl = O=Cc1cc2ccc(C3CC3Cl)cc2o1 + hydrogen chloride, Cl: chlorination of a saturated carbon | -1.186 | -1.169
- O=Cc1cc2ccc(Cl)cc2o1 + hydrogen, [H][H] = OCc1cc2ccc(Cl)cc2o1: hydrogenation of the C=O bond | -0.725 | -0.366
- O=Cc1ccc2cc(C(=O)O)oc2c1 + hydrogen peroxide, OO = O=C(O)c1ccc2cc(C(=O)O)oc2c1 + water, O: oxidation of the C(=O)-H group with hydrogen peroxide | -3.775 | -3.713
- O=Cc1ccc2cc(C(F)(F)F)oc2c1 + methane, C = formaldehyde, C=O + Cc1ccc2cc(C(F)(F)F)oc2c1: exchange of groups with methane | 0.525 | 0.435